Bond strengths (calculated, isolated molecules, 298.15 K, some bonds left out, ±0.5 kcal/mol)

O=C(O)C1CCCC1N[N+](=O)[O-]

bond: radicals formed | bond dissociation enthalpy (kcal/mol)
O-H: [O]C(=O)C1CCCC1N[N+](=O)[O-] + hydrogen atom, [H] | 111.0
C-O: O=[C]C1CCCC1N[N+](=O)[O-] + hydroxyl radical, [OH] | 110.2
N-H: O=C(O)C1CCCC1[N][N+](=O)[O-] + hydrogen atom, [H] | 101.1
C-H: O=C(O)C1CC[CH]C1N[N+](=O)[O-] + hydrogen atom, [H] | 97.5
C-H: O=C(O)C1C[CH]CC1N[N+](=O)[O-] + hydrogen atom, [H] | 97.0
C-H: O=C(O)C1[CH]CCC1N[N+](=O)[O-] + hydrogen atom, [H] | 96.9
C-H: O=C(O)C1CCC[C]1N[N+](=O)[O-] + hydrogen atom, [H] | 94.7
C-C: O=[C]O + O=[N+]([O-])NC1[CH]CCC1 | 90.6
C-N: O=C(O)C1[CH]CCC1 + [NH][N+](=O)[O-] | 90.0
C-H: O=C(O)[C]1CCCC1N[N+](=O)[O-] + hydrogen atom, [H] | 89.5
N-N: [NH]C1CCCC1C(=O)O + O=[N+][O-] | 51.1

O=C(O)C1CCCC1c1ccccc1

C-H: O=C(O)C1CCCC1c1cc[c]cc1 + hydrogen atom, [H] | 112.9
C-H: O=C(O)C1CCCC1c1c[c]ccc1 + hydrogen atom, [H] | 112.5
C-H: O=C(O)C1CCCC1c1[c]cccc1 + hydrogen atom, [H] | 111.7
O-H: [O]C(=O)C1CCCC1c1ccccc1 + hydrogen atom, [H] | 109.3
C-O: O=[C]C1CCCC1c1ccccc1 + hydroxyl radical, [OH] | 109.2
C-C: O=C(O)C1[CH]CCC1 + phenyl radical, [c]1ccccc1 | 100.0
C-H: O=C(O)C1[CH]CCC1c1ccccc1 + hydrogen atom, [H] | 96.8
C-H: O=C(O)C1C[CH]CC1c1ccccc1 + hydrogen atom, [H] | 96.5
C-H: O=C(O)C1CC[CH]C1c1ccccc1 + hydrogen atom, [H] | 96.1
C-H: O=C(O)[C]1CCCC1c1ccccc1 + hydrogen atom, [H] | 89.9
C-C: O=[C]O + [CH]1CCCC1c1ccccc1 | 89.6
C-H: O=C(O)C1CCC[C]1c1ccccc1 + hydrogen atom, [H] | 84.6

O=C(OO)C1CCCC1c1ccccc1

C-H: O=C(OO)C1CCCC1c1cc[c]cc1 + hydrogen atom, [H] | 113.0
C-H: O=C(OO)C1CCCC1c1c[c]ccc1 + hydrogen atom, [H] | 112.7
C-H: O=C(OO)C1CCCC1c1[c]cccc1 + hydrogen atom, [H] | 111.8
C-C: O=C(OO)C1[CH]CCC1 + phenyl radical, [c]1ccccc1 | 100.3
O-H: [O]OC(=O)C1CCCC1c1ccccc1 + hydrogen atom, [H] | 97.7
C-H: O=C(OO)C1[CH]CCC1c1ccccc1 + hydrogen atom, [H] | 97.4
C-H: O=C(OO)C1C[CH]CC1c1ccccc1 + hydrogen atom, [H] | 96.6
C-H: O=C(OO)C1CC[CH]C1c1ccccc1 + hydrogen atom, [H] | 96.4
C-H: O=C(OO)[C]1CCCC1c1ccccc1 + hydrogen atom, [H] | 90.1
C-H: O=C(OO)C1CCC[C]1c1ccccc1 + hydrogen atom, [H] | 85.1
C-O: O=[C]C1CCCC1c1ccccc1 + [O]O | 83.3
O-O: [O]C(=O)C1CCCC1c1ccccc1 + hydroxyl radical, [OH] | 46.5

O=CC1CCCC1Br

C-H: O=CC1C[CH]CC1Br + hydrogen atom, [H] | 97.0
C-H: O=CC1[CH]CCC1Br + hydrogen atom, [H] | 96.5
C-H: O=CC1CCC[C]1Br + hydrogen atom, [H] | 95.5
C-H: O=CC1CC[CH]C1Br + hydrogen atom, [H] | 94.3
C-H: O=[C]C1CCCC1Br + hydrogen atom, [H] | 89.4
C-H: O=C[C]1CCCC1Br + hydrogen atom, [H] | 85.1
C-C: formyl radical, [CH]=O + BrC1[CH]CCC1 | 76.7
C-Br: O=CC1[CH]CCC1 + bromine atom, [Br] | 68.7

O=CC1CCCC1C(F)(F)F

C-F: O=CC1CCCC1[C](F)F + fluorine atom, [F] | 128.7
C-H: O=CC1C[CH]CC1C(F)(F)F + hydrogen atom, [H] | 99.3
C-H: O=CC1CC[CH]C1C(F)(F)F + hydrogen atom, [H] | 99.1
C-C: O=CC1[CH]CCC1 + F[C](F)F | 98.9
C-H: O=CC1CCC[C]1C(F)(F)F + hydrogen atom, [H] | 98.6
C-H: O=CC1[CH]CCC1C(F)(F)F + hydrogen atom, [H] | 97.7
C-H: O=[C]C1CCCC1C(F)(F)F + hydrogen atom, [H] | 90.1
C-H: O=C[C]1CCCC1C(F)(F)F + hydrogen atom, [H] | 89.2
C-C: formyl radical, [CH]=O + FC(F)(F)C1[CH]CCC1 | 81.3

O=CC1CCCC1C1CC1

C-H: O=CC1CCCC1C1[CH]C1 + hydrogen atom, [H] | 108.8
C-H: O=CC1CCCC1[C]1CC1 + hydrogen atom, [H] | 106.3
C-H: O=CC1CC[CH]C1C1CC1 + hydrogen atom, [H] | 97.8
C-H: O=CC1C[CH]CC1C1CC1 + hydrogen atom, [H] | 97.2
C-H: O=CC1[CH]CCC1C1CC1 + hydrogen atom, [H] | 97.0
C-C: O=CC1[CH]CCC1 + [CH]1CC1 | 96.0
C-H: O=CC1CCC[C]1C1CC1 + hydrogen atom, [H] | 93.1
C-H: O=[C]C1CCCC1C1CC1 + hydrogen atom, [H] | 89.2
C-H: O=C[C]1CCCC1C1CC1 + hydrogen atom, [H] | 87.3
C-C: formyl radical, [CH]=O + [CH]1CCCC1C1CC1 | 81.2